## Conformers (calculated, isolated molecules, atoms numbered as in the SMILES, hydrogens last, ±0.004 eV)

### Cc1ccc(/C=C\C=C\C(C)C)cc1

| conformer | shape | ΔE (eV) |
| --- | --- | --- |
| 1 | C4-C5-C6-C7 142°; C6-C7-C8-C9 174°; C8-C9-C10-C11 -121° | 0.000 |
| 2 | C4-C5-C6-C7 -142°; C6-C7-C8-C9 -175°; C8-C9-C10-C11 123° | 0.007 |
| 3 | C4-C5-C6-C7 41°; C6-C7-C8-C9 -177°; C8-C9-C10-C11 121° | 0.007 |
| 4 | C4-C5-C6-C7 141°; C6-C7-C8-C9 177°; C8-C9-C10-C11 3° | 0.007 |
| 5 | C4-C5-C6-C7 41°; C6-C7-C8-C9 -178°; C8-C9-C10-C11 -2° | 0.009 |

### CCc1c(C(C(=O)OC)=C(C)C)cc(NC)c2nc[nH]c12

| conformer | shape | ΔE (eV) |
| --- | --- | --- |
| 1 | C1-C2-C3-C4 -102°; C3-C4-C5-C6 103°; C4-C5-C6-O7 148°; C5-C6-O8-C9 178°; C13-C14-N15-C16 18° | 0.000 |
| 2 | C1-C2-C3-C4 -102°; C3-C4-C5-C6 100°; C4-C5-C6-O7 154°; C5-C6-O8-C9 178°; C13-C14-N15-C16 -18° | 0.003 |
| 3 | C1-C2-C3-C4 -101°; C3-C4-C5-C6 99°; C4-C5-C6-O7 -56°; C5-C6-O8-C9 -179°; C13-C14-N15-C16 -17° | 0.042 |
| 4 | C1-C2-C3-C4 97°; C3-C4-C5-C6 85°; C4-C5-C6-O7 -58°; C5-C6-O8-C9 -179°; C13-C14-N15-C16 18° | 0.049 |
| 5 | C1-C2-C3-C4 94°; C3-C4-C5-C6 83°; C4-C5-C6-O7 45°; C5-C6-O8-C9 180°; C13-C14-N15-C16 18° | 0.070 |

### CO[C@@H]1O[C@@H]1CO

| conformer | shape | ΔE (eV) |
| --- | --- | --- |
| 1 | C1-O2-C3-O4 -80°; O4-C5-C6-O7 73°; C5-C6-O7-H15 -62° | 0.000 |
| 2 | C1-O2-C3-O4 -78°; O4-C5-C6-O7 -140°; C5-C6-O7-H15 66° | 0.005 |
| 3 | C1-O2-C3-O4 -77°; O4-C5-C6-O7 -37°; C5-C6-O7-H15 -39°; hydrogen bond O7-H···O2 1.95 Å | 0.027 |
| 4 | C1-O2-C3-O4 -78°; O4-C5-C6-O7 -175°; C5-C6-O7-H15 175° | 0.075 |
| 5 | C1-O2-C3-O4 -80°; O4-C5-C6-O7 93°; C5-C6-O7-H15 -175° | 0.078 |

### CO[C@@H]1O[C@H]1CO

| conformer | shape | ΔE (eV) |
| --- | --- | --- |
| 1 | C1-O2-C3-O4 -81°; O4-C5-C6-O7 40°; C5-C6-O7-H15 -50° | 0.000 |
| 2 | C1-O2-C3-O4 -79°; O4-C5-C6-O7 -69°; C5-C6-O7-H15 56° | 0.045 |
| 3 | C1-O2-C3-O4 -78°; O4-C5-C6-O7 168°; C5-C6-O7-H15 -62° | 0.106 |
| 4 | C1-O2-C3-O4 -81°; O4-C5-C6-O7 59°; C5-C6-O7-H15 -159° | 0.116 |
| 5 | C1-O2-C3-O4 169°; O4-C5-C6-O7 42°; C5-C6-O7-H15 -53° | 0.117 |